**Bond lengths and angles (calculated, gas phase, atoms numbered as in the SMILES, hydrogens last)**

**CSc1cccc(CC(C)=O)c1**

bond	length (Å)
C1-S2	1.795
S2-C3	1.757
C3:C4	1.401
C4:C5	1.384
C5:C6	1.394
C6:C7	1.389
C7-C8	1.510
C8-C9	1.519
C9-C10	1.505
C9=O11	1.211
C7:C12	1.398
C12:C3	1.391
C1-H13	1.087
C1-H14	1.088
C1-H15	1.087
C4-H16	1.082
C5-H17	1.081
C6-H18	1.082
C8-H19	1.090
C8-H20	1.089
C10-H21	1.090
C10-H22	1.085
C10-H23	1.091
C12-H24	1.081

angle	value (degrees)
C1-S2-C3	102.7
S2-C3-C4	116.5
S2-C3-C12	124.1
C4-C3-C12	119.4
C3-C4-C5	120.0
C4-C5-C6	120.5
C5-C6-C7	119.9
C6-C7-C8	121.5
C6-C7-C12	119.7
C8-C7-C12	118.8
C7-C8-C9	109.4
C8-C9-C10	116.4
C8-C9-O11	121.1
C10-C9-O11	122.4

**CN(C)c1ccc(NS(=O)(=O)c2ccc([N+](=O)[O-])cc2Br)cn1**

bond	length (Å)
C1-N2	1.451
N2-C3	1.446
N2-C4	1.371
C4:C5	1.414
C5:C6	1.378
C6:C7	1.394
C7-N8	1.428
N8-S9	1.638
S9=O10	1.421
S9=O11	1.424
S9-C12	1.783
C12:C13	1.394
C13:C14	1.387
C14:C15	1.383
C15-N16	1.472
N16=O17	1.221
N16-O18	1.221
C15:C19	1.385
C19:C20	1.388
C20-Br21	1.885
C7:C22	1.385
C22:N23	1.332
N23:C4	1.340
C20:C12	1.398
C1-H24	1.083
C1-H25	1.087
C1-H26	1.095
C3-H27	1.089
C3-H28	1.086
C3-H29	1.096
C5-H30	1.078
C6-H31	1.080
N8-H32	1.012
C13-H33	1.079
C14-H34	1.078
C19-H35	1.078
C22-H36	1.086

angle	value (degrees)
C1-N2-C3	116.5
C1-N2-C4	118.6
C3-N2-C4	118.9
N2-C4-C5	121.5
N2-C4-N23	117.0
C5-C4-N23	121.5
C4-C5-C6	119.1
C5-C6-C7	119.0
C6-C7-N8	121.0
C6-C7-C22	118.0
N8-C7-C22	121.0
C7-N8-S9	118.4
N8-S9-O10	106.7
N8-S9-O11	107.5